**Reaction enthalpies from bond strengths, calculated (gas phase, 298.15 K, bond dissociation enthalpies in kcal/mol, from a machine-learned potential, ±0.5 kcal/mol)**

OCN=CCF + CCl -> C + OC(Cl)N=CCF: ΔH -9.5 kcal/mol
  broken: H-C in OCN=CCF 77.0, C-Cl in CCl 83.6
  formed: H-C in C 104.7, C-Cl in OC(Cl)N=CCF 65.4